Proton affinities, calculated (isolated molecules, 298.15 K, ±0.02 eV):

O=CC1CCCC1S:

ion formed,atom,proton affinity (eV)
[OH+]=CC1CCCC1S,O,8.575
O=CC1CCCC1[SH2+],S,8.516

CCCC(=O)OCBr:

ion formed,atom,proton affinity (eV)
CCCC(=[OH+])OCBr,O,8.374

O=CC1CCN(CO)C1:

ion formed,atom,proton affinity (eV)
O=CC1CC[NH+](CO)C1,N,9.929

N=CCCCO:

ion formed,atom,proton affinity (eV)
[NH2+]=CCCCO,N,9.901

COc1ncnc(O)n1:

ion formed,atom,proton affinity (eV)
COc1nc(O)nc[nH+]1,N,9.302
COc1nc[nH+]c(O)n1,N,9.255
COc1ncnc(O)[nH+]1,N,9.209
C[OH+]c1ncnc(O)n1,O,7.708
COc1ncnc([OH2+])n1,O,7.385

C1CNCCNC1:

ion formed,atom,proton affinity (eV)
C1CNCC[NH2+]C1,N,10.135

O=P(O)(O)OCC(O)O:

ion formed,atom,proton affinity (eV)
OC(O)COP(O)(O)=[OH+],O,9.063
O=P(O)(O)[OH+]CC(O)O,O,7.654

CC(C)(C#N)CC#N:

ion formed,atom,proton affinity (eV)
CC(C)(C#[NH+])CC#N,N,8.085
CC(C)(C#N)CC#[NH+],N,8.027

NC1COC(C(=O)O)C1:

ion formed,atom,proton affinity (eV)
[NH3+]C1COC(C(=O)O)C1,N,9.728
NC1C[OH+]C(C(=O)O)C1,O,8.817